**Calculated conformers (isolated molecules, atoms numbered as in the SMILES, hydrogens last, ±0.4 kJ/mol)**

**CC(=O)CCC(O)(O)B(O)O**

| conformer | shape | relative energy (kJ/mol) |
| --- | --- | --- |
| 1 | C1-C2-C4-C5 -170°; C2-C4-C5-C6 -69°; C4-C5-C6-O7 -36°; C5-C6-O7-H19 174°; C5-C6-O8-H20 -40°; hydrogen bond O8-H···O3 1.78 Å; hydrogen bond O11-H···O8 2.09 Å | 0.0 |
| 2 | C1-C2-C4-C5 -177°; C2-C4-C5-C6 -180°; C4-C5-C6-O7 61°; C5-C6-O7-H19 174°; C5-C6-O8-H20 -163° | 21.4 |
| 3 | C1-C2-C4-C5 -174°; C2-C4-C5-C6 -174°; C4-C5-C6-O7 171°; C5-C6-O7-H19 169°; C5-C6-O8-H20 62°; hydrogen bond O7-H···O11 2.27 Å | 36.6 |

**CC(=O)CCC(O)(O)C1CCC1**

| conformer | shape | relative energy (kJ/mol) |
| --- | --- | --- |
| 1 | C1-C2-C4-C5 180°; C2-C4-C5-C6 66°; C4-C5-C6-O7 33°; C5-C6-O7-H20 -175°; C5-C6-O8-H21 40°; hydrogen bond O8-H···O3 1.82 Å | 0.0 |
| 2 | C1-C2-C4-C5 178°; C2-C4-C5-C6 -64°; C4-C5-C6-O7 89°; C5-C6-O7-H20 -42°; C5-C6-O8-H21 167°; hydrogen bond O7-H···O3 1.84 Å | 5.1 |
| 3 | C1-C2-C4-C5 -82°; C2-C4-C5-C6 -48°; C4-C5-C6-O7 79°; C5-C6-O7-H20 -173°; C5-C6-O8-H21 63°; hydrogen bond O8-H···O3 2.01 Å | 5.5 |
| 4 | C1-C2-C4-C5 178°; C2-C4-C5-C6 -65°; C4-C5-C6-O7 -30°; C5-C6-O7-H20 173°; C5-C6-O8-H21 -41°; hydrogen bond O8-H···O3 1.85 Å | 5.6 |
| 5 | C1-C2-C4-C5 -179°; C2-C4-C5-C6 -81°; C4-C5-C6-O7 48°; C5-C6-O7-H20 39°; C5-C6-O8-H21 -178°; hydrogen bond O7-H···O3 2.03 Å | 6.3 |

**CC(=O)CCC(O)(O)OC(F)(F)F**

| conformer | shape | relative energy (kJ/mol) |
| --- | --- | --- |
| 1 | C1-C2-C4-C5 -168°; C2-C4-C5-C6 -66°; C4-C5-C6-O7 -158°; C5-C6-O7-H21 -160°; C5-C6-O8-H22 -38°; hydrogen bond O8-H···O3 1.75 Å | 0.0 |
| 2 | C1-C2-C4-C5 172°; C2-C4-C5-C6 64°; C4-C5-C6-O7 -82°; C5-C6-O7-H21 38°; C5-C6-O8-H22 160°; hydrogen bond O7-H···O3 1.75 Å | 0.1 |
| 3 | C1-C2-C4-C5 -164°; C2-C4-C5-C6 -84°; C4-C5-C6-O7 55°; C5-C6-O7-H21 21°; C5-C6-O8-H22 164°; hydrogen bond O7-H···O3 1.85 Å | 2.5 |
| 4 | C1-C2-C4-C5 -163°; C2-C4-C5-C6 -76°; C4-C5-C6-O7 75°; C5-C6-O7-H21 -22°; C5-C6-O8-H22 174°; hydrogen bond O7-H···O3 1.75 Å | 5.2 |
| 5 | C1-C2-C4-C5 162°; C2-C4-C5-C6 84°; C4-C5-C6-O7 -58°; C5-C6-O7-H21 -12°; C5-C6-O8-H22 -163°; hydrogen bond O7-H···O3 1.81 Å | 6.4 |

**CC(=O)CCC(O)(O)[S@@](C)=O**

| conformer | shape | relative energy (kJ/mol) |
| --- | --- | --- |
| 1 | C1-C2-C4-C5 164°; C2-C4-C5-C6 79°; C4-C5-C6-O7 -76°; C5-C6-O7-H19 19°; C5-C6-O8-H20 86°; hydrogen bond O7-H···O3 1.77 Å; hydrogen bond O8-H···O11 1.93 Å | 0.0 |
| 2 | C1-C2-C4-C5 166°; C2-C4-C5-C6 -81°; C4-C5-C6-O7 -49°; C5-C6-O7-H19 177°; C5-C6-O8-H20 -168°; hydrogen bond O8-H···O11 2.08 Å | 4.5 |
| 3 | C1-C2-C4-C5 180°; C2-C4-C5-C6 178°; C4-C5-C6-O7 -66°; C5-C6-O7-H19 -159°; C5-C6-O8-H20 -178°; hydrogen bond O7-H···O11 1.98 Å | 9.4 |
| 4 | C1-C2-C4-C5 166°; C2-C4-C5-C6 74°; C4-C5-C6-O7 46°; C5-C6-O7-H19 157°; C5-C6-O8-H20 33°; hydrogen bond O7-H···O11 1.99 Å; hydrogen bond O8-H···O3 1.78 Å | 10.6 |

**CC(=O)CCC(O)(O)c1ccccc1**

| conformer | shape | relative energy (kJ/mol) |
| --- | --- | --- |
| 1 | C1-C2-C4-C5 -164°; C2-C4-C5-C6 -72°; C4-C5-C6-O7 -40°; C5-C6-O7-H22 177°; C5-C6-O8-H23 -38°; hydrogen bond O8-H···O3 1.78 Å | 0.0 |
| 2 | C1-C2-C4-C5 -179°; C2-C4-C5-C6 -66°; C4-C5-C6-O7 -36°; C5-C6-O7-H22 177°; C5-C6-O8-H23 -38°; hydrogen bond O8-H···O3 1.80 Å | 0.5 |
| 3 | C1-C2-C4-C5 174°; C2-C4-C5-C6 84°; C4-C5-C6-O7 -173°; C5-C6-O7-H22 177°; C5-C6-O8-H23 -33°; hydrogen bond O8-H···O3 1.99 Å | 0.9 |
| 4 | C1-C2-C4-C5 -179°; C2-C4-C5-C6 -83°; C4-C5-C6-O7 54°; C5-C6-O7-H22 34°; C5-C6-O8-H23 -177°; hydrogen bond O7-H···O3 2.03 Å | 0.9 |
| 5 | C1-C2-C4-C5 -178°; C2-C4-C5-C6 177°; C4-C5-C6-O7 -179°; C5-C6-O7-H22 51°; C5-C6-O8-H23 -177° | 10.0 |

**CC(=O)NC(C)(O)O**

| conformer | shape | relative energy (kJ/mol) |
| --- | --- | --- |
| 1 | C1-C2-N4-C5 -179°; C2-N4-C5-C6 180°; N4-C5-O7-H16 -58°; N4-C5-O8-H17 58°; hydrogen bond O7-H···O3 2.14 Å; hydrogen bond O8-H···O3 2.14 Å | 0.0 |
| 2 | C1-C2-N4-C5 -176°; C2-N4-C5-C6 77°; N4-C5-O7-H16 48°; N4-C5-O8-H17 85°; hydrogen bond O7-H···O3 1.88 Å | 0.3 |
| 3 | C1-C2-N4-C5 169°; C2-N4-C5-C6 165°; N4-C5-O7-H16 -45°; N4-C5-O8-H17 159°; hydrogen bond O7-H···O3 1.83 Å | 4.8 |
| 4 | C1-C2-N4-C5 169°; C2-N4-C5-C6 166°; N4-C5-O7-H16 -45°; N4-C5-O8-H17 160°; hydrogen bond O7-H···O3 1.84 Å | 5.5 |